## Calculated bond lengths and angles of NCc1nc(NB(O)O)c(/C=N\O)s1 (gas phase, atoms numbered as in the SMILES, hydrogens last)

bond	length (Å)
N1-C2	1.457
C2-C3	1.503
C3:N4	1.306
N4:C5	1.375
C5-N6	1.367
N6-B7	1.441
B7-O8	1.367
B7-O9	1.356
C5:C10	1.388
C10-C11	1.452
C11=N12	1.283
N12-O13	1.404
C10:S14	1.729
S14:C3	1.707

angle	value (degrees)
N1-C2-C3	114.3
C2-C3-N4	122.9
C2-C3-S14	122.6
N4-C3-S14	114.4
C3-N4-C5	112.0
N4-C5-N6	118.4
N4-C5-C10	114.6
N6-C5-C10	127.0
C5-N6-B7	127.1
N6-B7-O8	115.4
N6-B7-O9	123.7
O8-B7-O9	121.0
C5-C10-C11	132.9
C5-C10-S14	108.6